**Acidities (computed, isolated molecules, 298.15 K, ±0.5 kcal/mol)**

N#CC1(S)CC(F)(CCO)C(OC(F)(F)F)(C(F)(F)F)C1

| ion formed | atom | deprotonation enthalpy (kcal/mol) |
| --- | --- | --- |
| N#CC1([S-])CC(F)(CCO)C(OC(F)(F)F)(C(F)(F)F)C1 | S | 324.4 |
| N#CC1(S)CC(F)(CC[O-])C(OC(F)(F)F)(C(F)(F)F)C1 | O | 356.5 |

N#CC12CCCC1(O)NCC2

| ion formed | atom | deprotonation enthalpy (kcal/mol) |
| --- | --- | --- |
| N#CC12CCCC1([O-])NCC2 | O | 356.7 |
| N#CC12CCCC1(O)[N-]CC2 | N | 367.9 |

N#CC1C(N)C1CCO

| ion formed | atom | deprotonation enthalpy (kcal/mol) |
| --- | --- | --- |
| N#CC1C(N)C1CC[O-] | O | 356.7 |
| N#C[C-]1C(N)C1CCO | C | 366.9 |